Computed electron affinities of radicals (gas phase, 298.15 K, machine-learned potential, ±0.02 eV)

radical: anion; electron affinity (eV)
CP(C)[CH]C(=O)NO: CP(C)[CH-]C(=O)NO; 2.267
CP(C)CC(=O)[N]O: CP(C)CC(=O)[N-]O; 2.558
CP(C)CC(=O)N[O]: CP(C)CC(=O)N[O-]; 1.835
[CH2]S(=O)(=O)CC(=O)NO: [CH2-]S(=O)(=O)CC(=O)NO; 2.873
CS(=O)(=O)[CH]C(=O)NO: CS(=O)(=O)[CH-]C(=O)NO; 3.245
CS(=O)(=O)CC(=O)[N]O: CS(=O)(=O)CC(=O)[N-]O; 3.151
CS(=O)(=O)CC(=O)N[O]: CS(=O)(=O)CC(=O)N[O-]; 2.424
[CH2]S(=O)CC(=O)NO: [CH2-]S(=O)CC(=O)NO; 2.420
CS(=O)[CH]C(=O)NO: CS(=O)[CH-]C(=O)NO; 2.646
CS(=O)CC(=O)[N]O: CS(=O)CC(=O)[N-]O; 3.071
CS(=O)CC(=O)N[O]: CS(=O)CC(=O)N[O-]; 2.225
N#C[CH]C(=O)NO: N#C[CH-]C(=O)NO; 2.851
N#CCC(=O)[N]O: N#CCC(=O)[N-]O; 3.081
N#CCC(=O)N[O]: N#CCC(=O)N[O-]; 2.262
[NH]C(=O)CC(=O)NO: [NH-]C(=O)CC(=O)NO; 3.769
NC(=O)[CH]C(=O)NO: NC(=O)[CH-]C(=O)NO; 2.896
NC(=O)CC(=O)[N]O: NC(=O)CC(=O)[N-]O; 3.027
NC(=O)CC(=O)N[O]: NC(=O)CC(=O)N[O-]; 2.193
NC[CH]C(=O)NO: NC[CH-]C(=O)NO; 2.034
NCCC(=O)[N]O: NCCC(=O)[N-]O; 2.550
NCCC(=O)N[O]: NCCC(=O)N[O-]; 1.777